# Enthalpies of isomers (calculated, isolated molecules, 298.15 K)

## C4H5FN2O (±1.5 kJ/mol)

| isomer | enthalpy above the lowest of these (kJ/mol) |
| --- | --- |
| N#CCC/C(F)=N/O | 120.4 |
| N#C[C@](N)(F)CC=O | 0.0 |
| N#CC/C(CF)=N\O | 139.0 |

## C5H10O3S2 (±0.8 kJ/mol)

| isomer | enthalpy above the lowest of these (kJ/mol) |
| --- | --- |
| C=C[C@H]([S@@](C)=O)S(C)(=O)=O | 2.8 |
| C=C[C@H]([S@](C)=O)S(C)(=O)=O | 0.0 |

## C7H9F3OS (±2 kJ/mol)

| isomer | enthalpy above the lowest of these (kJ/mol) |
| --- | --- |
| O=C1CC[C@H](C(F)(F)F)C[C@H]1S | 0.0 |
| C=CCCOC(=S)CC(F)(F)F | 126.3 |
| CS[C@H]1CC[C@H](C(F)(F)F)C1=O | 25.8 |
| FC(F)(F)COC(=S)CC1CC1 | 157.2 |
| O=C1CC[C@H](S)C[C@H]1C(F)(F)F | 12.2 |
| C=C(C)CC(=S)OCC(F)(F)F | 121.5 |

## C13H20FN3S (±1.2 kJ/mol)

| isomer | enthalpy above the lowest of these (kJ/mol) |
| --- | --- |
| Fc1[nH]nc(NCCC[C@H]2CC[C@@H]3C[C@@H]3C2)c1S | 2.7 |
| Fc1[nH]nc(NCCC[C@H]2CC[C@H]3C[C@H]3C2)c1S | 0.0 |

## C7H17N5O2 (±1 kJ/mol)

| isomer | enthalpy above the lowest of these (kJ/mol) |
| --- | --- |
| NN[C@H]1CC(NO)(NO)[C@@H]2NCC[C@@H]12 | 52.5 |
| NN[C@H]1CC(NO)(NO)[C@H]2NCC[C@H]21 | 13.8 |
| NN[C@H]1CC(NO)(NO)[C@@H]2NCC[C@H]12 | 0.0 |
| NN[C@H]1CC(NO)(NO)[C@H]2NCC[C@@H]21 | 42.6 |

## C6H10FNO3 (±0.9 kJ/mol)

| isomer | enthalpy above the lowest of these (kJ/mol) |
| --- | --- |
| CO[C@H]1CCN(C(=O)O)[C@@H]1F | 0.0 |
| CO[C@H]1CCN(C(=O)O)[C@H]1F | 5.3 |

## C5H7FO2 (±0.8 kJ/mol)

| isomer | enthalpy above the lowest of these (kJ/mol) |
| --- | --- |
| CO/C=C\[C@H](F)C=O | 9.8 |
| CO/C=C/[C@H](F)C=O | 0.0 |

## C9H14O2 (±0.9 kJ/mol)

| isomer | enthalpy above the lowest of these (kJ/mol) |
| --- | --- |
| C=CC/C=C/O[C@H](C=C)OC | 1.9 |
| C=CC/C=C\O[C@H](C=C)OC | 0.0 |